Heats of reaction, computed (gas phase, 298.15 K, from a machine-learned potential, ±0.7 kcal/mol)

reaction: type | ΔH (kcal/mol) | ΔG (kcal/mol)
- C=CCC(C)CN + hydrogen, [H][H] -> CCCC(C)CN: hydrogenation of the C=C bond | -29.2 | -20.6
- C=CCC(C)CN + hydrogen bromide, Br -> CC(Br)CC(C)CN: addition of hydrogen bromide to the C=C bond | -19.6 | -8.1
- C=CCC(C)CN + hydrogen chloride, Cl -> CC(Cl)CC(C)CN: addition of hydrogen chloride to the C=C bond | -18.2 | -6.8
- C=CCC(C)CN + hydrogen chloride, Cl -> CC(CN)CCCCl: addition of hydrogen chloride to the C=C bond | -14.2 | -3.8
- C=CCC(CN)CCC + chlorine, ClCl -> C=CCC(CCC)C(N)Cl + hydrogen chloride, Cl: chlorination of a saturated carbon | -36.2 | -35.2
- C=CCC(CN)CCC + water, O -> CCCC(CN)CCCO: addition of water to the C=C bond | -7.5 | 3.6
- C=CCC(CN)CCC + chlorine, ClCl -> C=CC(Cl)C(CN)CCC + hydrogen chloride, Cl: chlorination of a saturated carbon | -30.6 | -29.9
- C=CCC(CN)CCC + water, O -> CCCC(CN)CC(C)O: addition of water to the C=C bond | -13.8 | -1.6
- C=CCC(CN)COC(C)=O + water, O -> CC(=O)OCC(CN)CC(C)O: addition of water to the C=C bond | -11.9 | 0.0
- C=CCC(CN)COC(C)=O + hydrogen chloride, Cl -> CC(=O)OCC(CN)CC(C)Cl: addition of hydrogen chloride to the C=C bond | -16.3 | -5.9
- C=CCC(CN)COC(C)=O + chlorine, ClCl -> C=CCC(CN)C(Cl)OC(C)=O + hydrogen chloride, Cl: chlorination of a saturated carbon | -28.7 | -28.5
- C=CCC(CN)COC(C)=O + bromine, BrBr -> CC(=O)OCC(CN)CC(Br)CBr: addition of bromine to the C=C bond | -28.2 | -16.7
- C=CCC(CN)Cc1ccc(C)cc1 + nitric acid, O[N+](=O)[O-] -> C=CCC(CN)Cc1ccc(C)c([N+](=O)[O-])c1 + water, O: nitration of the aromatic ring with nitric acid | -30.1 | -27.4
- C=CCC(CN)Cc1ccc(C)cc1 + 1,3-butadiene, C=CC=C -> Cc1ccc(CC(CN)CC2CC=CCC2)cc1: Diels-Alder reaction with 1,3-butadiene | -39.1 | -23.6
- C=CCC(CN)Cc1ccc(C)cc1 + hydrogen bromide, Br -> Cc1ccc(CC(CN)CC(C)Br)cc1: addition of hydrogen bromide to the C=C bond | -19.7 | -8.2
- C=CCC(CN)Cc1ccc(C)cc1 + hydrogen chloride, Cl -> Cc1ccc(CC(CN)CC(C)Cl)cc1: addition of hydrogen chloride to the C=C bond | -17.0 | -5.5